One bond to hydrogen stretched or pressed: calculated positions (Å) and forces (eV/Å, ±0.009); atoms in the order of the SMILES, hydrogens last

molecule           bond     relaxed length (Å)  length (Å)  force on H, away from its neighbour (eV/Å)  energy above the relaxed shape (eV)
[SiH3]C#CCc1cccs1  Si1–H11  1.472               1.914       -3.241                                      0.987

# [SiH3]C#CCc1cccs1

atom x y z Fx Fy Fz
Si1 -0.581 3.911 -0.576 -1.328 1.782 1.741
C2 -0.604 2.275 0.216 -0.039 0.234 -0.038
C3 -0.609 1.173 0.725 -0.002 -0.042 0.026
C4 -0.620 -0.167 1.309 -0.020 0.001 0.005
C5 -0.042 -1.214 0.399 0.013 -0.019 -0.011
C6 0.930 -2.127 0.699 0.019 0.010 0.038
C7 1.223 -3.001 -0.384 -0.022 0.010 -0.038
C8 0.463 -2.731 -1.485 0.019 -0.022 0.010
S9 -0.602 -1.418 -1.213 -0.010 0.006 -0.012
H10 -1.279 3.838 -1.871 -0.056 0.081 0.106
H11 -1.461 5.185 0.549 1.491 -2.150 -1.912
H12 0.812 4.333 -0.794 -0.069 0.080 0.089
H13 -1.647 -0.424 1.579 0.007 0.013 -0.009
H14 -0.043 -0.164 2.234 0.008 0.008 0.004
H15 1.419 -2.167 1.662 -0.010 0.004 -0.019
H16 1.965 -3.783 -0.350 -0.002 -0.006 0.006
H17 0.477 -3.224 -2.442 0.001 0.009 0.013